Tautomers (calculated, gas phase, 298.15 K, ±0.4 to 1 kcal/mol)

tautomer A,tautomer B,ΔH (A to B) (kcal/mol),ΔG (A to B) (kcal/mol),B at equilibrium (%)
O=CCSc1cccc(C=Nc2nnsc2COC(F)(F)F)c1,OC=CSc1cccc(C=Nc2nnsc2COC(F)(F)F)c1,3.5,3.8,<1
O=CCc1ccccn1,O=CC=C1C=CC=CN1,0.9,2.4,2
O=CCc1ccccn1,OC=Cc1ccccn1,-3.4,-2.0,97
O=CCc1cnc[nH]1,OC=Cc1cnc[nH]1,3.6,3.9,<1
O=CCc1cnc[nH]1,O=CCc1c[nH]cn1,-0.2,-0.6,74
O=CCc1cnc[nH]1,OC=Cc1c[nH]cn1,-1.8,-0.9,81
O=CCc1nnc[nH]1,O=CC=C1NC=NN1,1.0,1.9,4
O=CCc1nnc[nH]1,OC=Cc1nc[nH]n1,-5.3,-4.4,>99
O=CCc1nnc[nH]1,O=CCc1nc[nH]n1,-3.4,-4.0,>99
O=CCc1nnc[nH]1,OC=Cc1nnc[nH]1,-1.5,-0.6,72
O=CN(B(O)O)C(C=Nc1onc2c1NCCCC2)c1nnon1,O=CN(B(O)O)C(=CN=C1ON=C2CCCCN=C21)C1=NONN1,45.9,45.0,<1
O=CN(B(O)O)C(C=Nc1onc2c1NCCCC2)c1nnon1,O=CN(B(O)O)C(=CN=C1ON=C2CCCCNC21)c1nnon1,14.5,13.7,<1
O=CN(B(O)O)C(C=Nc1onc2c1NCCCC2)c1nnon1,O=CN(B(O)O)C(=CNc1onc2c1NCCCC2)c1nnon1,-0.2,-0.6,74
O=CN(B(O)O)C(C=Nc1onc2c1NCCCC2)c1nnon1,O=CN(B(O)O)C(=CN=c1o[nH]c2c1NCCCC2)c1nnon1,15.8,14.8,<1
O=CN(C(=O)C(Nc1cc[nH]n1)c1ccccn1)c1cnncn1,O=CN(C(=O)C(Nc1cc[nH]n1)=C1C=CC=CN1)c1cnncn1,1.5,2.0,3
O=CN(C(=O)C(Nc1cc[nH]n1)c1ccccn1)c1cnncn1,O=CN(C(=O)C(N=C1CC=NN1)c1ccccn1)c1cnncn1,11.5,11.4,<1
O=CN(C(=O)C(Nc1cc[nH]n1)c1ccccn1)c1cnncn1,O=CN(C(=O)C(Nc1ccn[nH]1)=C1C=CC=CN1)c1cnncn1,4.9,5.4,<1
O=CN(C(=O)C(Nc1cc[nH]n1)c1ccccn1)c1cnncn1,O=CN(c1cnncn1)C(O)C(=Nc1cc[nH]n1)c1ccccn1,10.7,10.5,<1
O=CNC(=O)C1CSCCCc2nccnc21,O=CNC(=O)C1=C2NC=CN=C2CCCSC1,12.7,13.0,<1
O=CNC(=O)C1CSCCCc2nccnc21,O=C(N=CO)C1=C2NC=CN=C2CCCSC1,17.5,18.6,<1
O=CNC(=O)C1CSCCCc2nccnc21,O=CN=C(O)C1CSCCCc2nccnc21,10.7,11.1,<1
O=CNC(=O)C1CSCCCc2nccnc21,OC=NC(O)=C1CSCCCc2nccnc21,18.7,19.8,<1
O=CNCc1cnns1,OC=NCc1cnns1,11.7,11.5,<1
O=CNNc1nnc[nH]1,OC=NNc1nnc[nH]1,6.4,6.6,<1
O=CNNc1nnc[nH]1,O=CNNc1nc[nH]n1,-6.5,-7.0,>99
O=CNNc1nnc[nH]1,OC=NN=c1nc[nH][nH]1,18.4,18.3,<1
O=CNNc1nnon1,O=CNN=c1nno[nH]1,13.8,14.9,<1
O=CNNc1nnon1,OC=NN=c1nno[nH]1,20.2,20.6,<1
O=CNNc1nnon1,O=CN=NC1=NNON1,57.1,56.9,<1
O=CNNc1nnon1,OC=NNc1nnon1,7.5,7.8,<1
O=CNc1nnc(Br)[nH]1,OC=Nc1n[nH]c(Br)n1,3.6,4.1,<1
O=CNc1nnc(Br)[nH]1,O=CNc1n[nH]c(Br)n1,-3.2,-3.7,>99
O=CNc1nnc(Br)[nH]1,OC=Nc1nnc(Br)[nH]1,11.0,10.5,<1
O=CNc1nnc(Br)[nH]1,O=CNc1nc(Br)n[nH]1,-6.4,-6.3,>99
O=CNc1nnno1,O=CN=c1nn[nH]o1,35.4,35.3,<1
O=CNc1nnno1,O=CN=c1[nH]nno1,7.2,8.1,<1
O=CNc1nnno1,OC=Nc1nnno1,4.6,5.6,<1